## Conformers of FC(F)[C@@H]1C[C@@H]2COCN[C@@H]2C1, computed (isolated molecules, atoms numbered as in the SMILES, hydrogens last, from a machine-learned potential, ±0.4 kJ/mol)

| conformer | shape | energy above the lowest (kJ/mol) |
| --- | --- | --- |
| 1 | F1-C2-C4-C5 64°; C5 on C6 axial; C12 on C11 equatorial | 0.00 |
| 2 | F1-C2-C4-C5 -178°; C5 on C6 axial; C12 on C11 equatorial | 4.56 |
| 3 | F1-C2-C4-C5 -60°; C5 on C6 equatorial; C12 on C11 axial | 7.43 |
| 4 | F1-C2-C4-C5 -63° | 19.47 |
| 5 | F1-C2-C4-C5 180° | 22.00 |